## Proton affinities, calculated (isolated molecules, 298.15 K, ±1.9 kJ/mol)

### O=[N+]([O-])c1ncn[nH]1

ion formed: atom, proton affinity (kJ/mol)
- O=[N+]([O-])c1[nH]nc[nH+]1: N, 817
- O=[N+]([O-])c1nc[nH+][nH]1: N, 779

### O=[N+]([O-])c1ncsn1

- O=[N+]([O-])c1nsc[nH+]1: N, 805
- O=[N+]([O-])c1ncs[nH+]1: N, 777

### O=[N+]([O-])c1nn[nH]n1

- O=[N+]([O-])c1n[nH]n[nH+]1: N, 771
- O=[N+]([O-])c1nn[nH][nH+]1: N, 705
- O=[N+]([O-])c1n[nH][nH+]n1: N, 705

### O=[N+]([O-])c1nncs1

- O=[N+]([O-])c1n[nH+]cs1: N, 819
- O=[N+]([O-])c1[nH+]ncs1: N, 812

### O=[N+]([O-])c1nnn[nH]1

- O=[N+]([O-])c1n[nH+]n[nH]1: N, 778
- O=[N+]([O-])c1[nH]nn[nH+]1: N, 775
- O=[N+]([O-])c1nn[nH+][nH]1: N, 712

### O=[N+]([O-])c1nnsn1

- O=[N+]([O-])c1nsn[nH+]1: N, 763
- O=[N+]([O-])c1n[nH+]sn1: N, 723
- O=[N+]([O-])c1nns[nH+]1: N, 711

### O=[N+]([O-])c1nsc(F)n1

- O=[N+]([O-])c1nsc(F)[nH+]1: N, 767
- O=[N+]([O-])c1nc(F)s[nH+]1: N, 759

### O=[N+]([O-])c1nscc1O

- O=[N+]([O-])c1[nH+]scc1O: N, 810